Tautomeric equilibria (calculated, gas phase, 298.15 K, machine-learned potential, ±0.7 kcal/mol):

| tautomer A | tautomer B | ΔH (A to B) (kcal/mol) | ΔG (A to B) (kcal/mol) |
| --- | --- | --- | --- |
| CN(C)C1CCC(C(=O)O)C(C#N)C1 | CN(C)C1CCC(=C(O)O)C(C#N)C1 | 24.4 | 24.4 |
| CN(C)C1CCC(C(=O)O)C(CO)C1 | CN(C)C1CCC(=C(O)O)C(CO)C1 | 26.2 | 26.5 |
| COC(=O)C1CC(Br)CCC1S | COC(O)=C1CC(Br)CCC1S | 27.1 | 27.0 |
| COC(=O)C1CC(C2CC2)CCC1[N+](=O)[O-] | COC(O)=C1CC(C2CC2)CCC1[N+](=O)[O-] | 24.7 | 24.9 |
| COC(=O)C1CC(C2CC2)CCC1[N+](=O)[O-] | COC(O)=C1CC(C2CC2)CCC1=[N+]([O-])O | 26.9 | 27.4 |
| COC(=O)C1CC(C2CC2)CCC1[N+](=O)[O-] | COC(=O)C1CC(C2CC2)CCC1=[N+]([O-])O | 13.5 | 13.5 |
| COC(=O)C1CC(Cl)CCC1C(C)=O | COC(=O)C1CC(Cl)CCC1=C(C)O | 11.7 | 11.8 |
| COC(=O)C1CC(Cl)CCC1C(C)=O | COC(O)=C1CC(Cl)CCC1C(C)=O | 26.7 | 27.0 |
| COC(=O)C1CC(Cl)CCC1C(C)=O | COC(O)=C1CC(Cl)CCC1=C(C)O | 33.2 | 33.1 |
| COC(=O)C1CC(Cl)CCC1C(C)=O | C=C(O)C1CCC(Cl)CC1C(=O)OC | 12.4 | 12.7 |
| COC(=O)C1CC(F)CCC1Cl | COC(O)=C1CC(F)CCC1Cl | 28.9 | 28.6 |
| COC(=O)C1CC(NC(C)=O)CCC1O | COC(O)=C1CC(NC(C)=O)CCC1O | 27.7 | 26.8 |
| COC(=O)C1CC(NC(C)=O)CCC1O | C=C(O)NC1CCC(O)C(C(=O)OC)C1 | 27.2 | 27.8 |
| COC(=O)C1CC(NC(C)=O)CCC1O | COC(O)=C1CC(N=C(C)O)CCC1O | 39.4 | 39.2 |
| COC(=O)C1CC(NC(C)=O)CCC1O | C=C(O)NC1CCC(O)C(=C(O)OC)C1 | 51.9 | 52.0 |
| COC(=O)C1CC(O)CCC1C(C)C | COC(O)=C1CC(O)CCC1C(C)C | 27.9 | 27.4 |
| COC(=O)C1CC(OC(C)=O)CCC1Cl | C=C(O)OC1CCC(Cl)C(C(=O)OC)C1 | 26.3 | 27.1 |
| COC(=O)C1CC(OC(C)=O)CCC1Cl | C=C(O)OC1CCC(Cl)C(=C(O)OC)C1 | 53.2 | 53.2 |
| COC(=O)C1CC(OC(C)=O)CCC1Cl | COC(O)=C1CC(OC(C)=O)CCC1Cl | 26.3 | 25.8 |
| COC(=O)C1CCC(Br)C(SC)C1 | COC(O)=C1CCC(Br)C(SC)C1 | 27.0 | 26.6 |
| COC(=O)C1CCC(C(C)=O)C(CN)C1 | COC(O)=C1CCC(=C(C)O)C(CN)C1 | 38.7 | 38.7 |
| COC(=O)C1CCC(C(C)=O)C(CN)C1 | COC(O)=C1CCC(C(C)=O)C(CN)C1 | 29.3 | 29.6 |
| COC(=O)C1CCC(C(C)=O)C(CN)C1 | COC(=O)C1CCC(=C(C)O)C(CN)C1 | 14.8 | 14.1 |
| COC(=O)C1CCC(C(C)=O)C(CN)C1 | C=C(O)C1CCC(=C(O)OC)CC1CN | 37.8 | 38.9 |
| COC(=O)C1CCC(C(C)C)C([N+](=O)[O-])C1 | COC(O)=C1CCC(C(C)C)C(=[N+]([O-])O)C1 | 40.4 | 39.7 |
| COC(=O)C1CCC(C(C)C)C([N+](=O)[O-])C1 | COC(O)=C1CCC(C(C)C)C([N+](=O)[O-])C1 | 27.4 | 28.1 |
| COC(=O)C1CCC(C(C)C)C([N+](=O)[O-])C1 | COC(=O)C1CCC(C(C)C)C(=[N+]([O-])O)C1 | 13.0 | 13.0 |